Calculated conformers (isolated molecules, atoms numbered as in the SMILES, hydrogens last, ±0.4 kJ/mol)

**CN(C)CNC(=O)[C@H](N)[C@@H]1CO1**

| conformer | shape | energy above the lowest (kJ/mol) |
| --- | --- | --- |
| 1 | C1-N2-C4-N5 63°; N2-C4-N5-C6 98°; C4-N5-C6-O7 1°; N5-C6-C8-N9 21°; C6-C8-N9-H23 78° | 0.0 |
| 2 | C1-N2-C4-N5 -63°; N2-C4-N5-C6 97°; C4-N5-C6-O7 3°; N5-C6-C8-N9 -20°; C6-C8-N9-H23 -76° | 0.9 |
| 3 | C1-N2-C4-N5 71°; N2-C4-N5-C6 -108°; C4-N5-C6-O7 -3°; N5-C6-C8-N9 -23°; C6-C8-N9-H23 -74° | 4.3 |
| 4 | C1-N2-C4-N5 -169°; N2-C4-N5-C6 -112°; C4-N5-C6-O7 2°; N5-C6-C8-N9 -173°; C6-C8-N9-H23 77°; hydrogen bond N5-H···O12 2.23 Å | 8.5 |
| 5 | C1-N2-C4-N5 -69°; N2-C4-N5-C6 -93°; C4-N5-C6-O7 -3°; N5-C6-C8-N9 -21°; C6-C8-N9-H23 -76° | 9.7 |

**CN(C)CNC(=O)[C@H](N)CF**

| conformer | shape | energy above the lowest (kJ/mol) |
| --- | --- | --- |
| 1 | C1-N2-C4-N5 -63°; N2-C4-N5-C6 -97°; C4-N5-C6-O7 -4°; N5-C6-C8-N9 -10°; C6-C8-N9-H22 -89°; hydrogen bond N5-H···N9 2.13 Å | 0.0 |
| 2 | C1-N2-C4-N5 -63°; N2-C4-N5-C6 -98°; C4-N5-C6-O7 0°; N5-C6-C8-N9 -21°; C6-C8-N9-H22 167° | 1.1 |
| 3 | C1-N2-C4-N5 168°; N2-C4-N5-C6 108°; C4-N5-C6-O7 3°; N5-C6-C8-N9 16°; C6-C8-N9-H22 82°; hydrogen bond N5-H···N9 2.16 Å | 3.9 |
| 4 | C1-N2-C4-N5 -69°; N2-C4-N5-C6 107°; C4-N5-C6-O7 3°; N5-C6-C8-N9 -10°; C6-C8-N9-H22 155° | 4.5 |
| 5 | C1-N2-C4-N5 70°; N2-C4-N5-C6 -108°; C4-N5-C6-O7 -3°; N5-C6-C8-N9 -22°; C6-C8-N9-H22 168° | 4.5 |

**CN(C)CNC(=O)[C@H](N)CO**

| conformer | shape | energy above the lowest (kJ/mol) |
| --- | --- | --- |
| 1 | C1-N2-C4-N5 -63°; N2-C4-N5-C6 99°; C4-N5-C6-O7 0°; N5-C6-C8-N9 -29°; C6-C8-N9-H22 -80° | 0.0 |
| 2 | C1-N2-C4-N5 169°; N2-C4-N5-C6 109°; C4-N5-C6-O7 3°; N5-C6-C8-N9 -27°; C6-C8-N9-H22 -80° | 3.8 |
| 3 | C1-N2-C4-N5 169°; N2-C4-N5-C6 -86°; C4-N5-C6-O7 -7°; N5-C6-C8-N9 -29°; C6-C8-N9-H22 -80° | 7.9 |
| 4 | C1-N2-C4-N5 -69°; N2-C4-N5-C6 111°; C4-N5-C6-O7 2°; N5-C6-C8-N9 5°; C6-C8-N9-H22 -144°; hydrogen bond N5-H···N9 2.13 Å; hydrogen bond O11-H···O7 1.94 Å | 9.0 |

**CN(C)CNC(=O)[C@H](N)N(C)C**

| conformer | shape | energy above the lowest (kJ/mol) |
| --- | --- | --- |
| 1 | C1-N2-C4-N5 62°; N2-C4-N5-C6 97°; C4-N5-C6-O7 0°; N5-C6-C8-N9 162°; C6-C8-N9-H23 13°; hydrogen bond N9-H···O7 2.13 Å | 0.0 |
| 2 | C1-N2-C4-N5 166°; N2-C4-N5-C6 104°; C4-N5-C6-O7 2°; N5-C6-C8-N9 162°; C6-C8-N9-H23 133°; hydrogen bond N9-H···O7 2.13 Å | 3.6 |
| 3 | C1-N2-C4-N5 69°; N2-C4-N5-C6 -109°; C4-N5-C6-O7 -2°; N5-C6-C8-N9 161°; C6-C8-N9-H23 14°; hydrogen bond N9-H···O7 2.13 Å | 4.9 |
| 4 | C1-N2-C4-N5 170°; N2-C4-N5-C6 -94°; C4-N5-C6-O7 -3°; N5-C6-C8-N9 161°; C6-C8-N9-H23 14°; hydrogen bond N9-H···O7 2.13 Å | 10.1 |
| 5 | C1-N2-C4-N5 -166°; N2-C4-N5-C6 -103°; C4-N5-C6-O7 -2°; N5-C6-C8-N9 87°; C6-C8-N9-H23 -52° | 13.8 |

**CN(C)CNC(=O)[C@H](N)O**

| conformer | shape | energy above the lowest (kJ/mol) |
| --- | --- | --- |
| 1 | C1-N2-C4-N5 63°; N2-C4-N5-C6 -97°; C4-N5-C6-O7 -2°; N5-C6-C8-N9 -38°; C6-C8-N9-H21 170°; hydrogen bond O10-H···O7 1.99 Å | 0.0 |
| 2 | C1-N2-C4-N5 63°; N2-C4-N5-C6 98°; C4-N5-C6-O7 2°; N5-C6-C8-N9 -35°; C6-C8-N9-H21 169°; hydrogen bond O10-H···O7 2.00 Å | 0.4 |
| 3 | C1-N2-C4-N5 -69°; N2-C4-N5-C6 110°; C4-N5-C6-O7 4°; N5-C6-C8-N9 -34°; C6-C8-N9-H21 170°; hydrogen bond O10-H···O7 2.01 Å | 3.9 |
| 4 | C1-N2-C4-N5 63°; N2-C4-N5-C6 98°; C4-N5-C6-O7 0°; N5-C6-C8-N9 120°; C6-C8-N9-H21 -48° | 13.2 |

**CN(C)CNC(=O)[C@H](N)S**

| conformer | shape | energy above the lowest (kJ/mol) |
| --- | --- | --- |
| 1 | C1-N2-C4-N5 70°; N2-C4-N5-C6 -107°; C4-N5-C6-O7 -3°; N5-C6-C8-N9 -17°; C6-C8-N9-H21 -82° | 0.0 |
| 2 | C1-N2-C4-N5 -70°; N2-C4-N5-C6 107°; C4-N5-C6-O7 4°; N5-C6-C8-N9 -15°; C6-C8-N9-H21 160° | 0.6 |
| 3 | C1-N2-C4-N5 70°; N2-C4-N5-C6 -110°; C4-N5-C6-O7 -1°; N5-C6-C8-N9 -138°; C6-C8-N9-H21 -44° | 2.1 |
| 4 | C1-N2-C4-N5 70°; N2-C4-N5-C6 -103°; C4-N5-C6-O7 -7°; N5-C6-C8-N9 27°; C6-C8-N9-H21 72° | 5.0 |
| 5 | C1-N2-C4-N5 -70°; N2-C4-N5-C6 108°; C4-N5-C6-O7 8°; N5-C6-C8-N9 -177°; C6-C8-N9-H21 -51° | 9.6 |